## Tautomers, computed (isolated molecules, 298.15 K, ±0.3 to 0.7 kcal/mol)

tautomer A: tautomer B | ΔH (A to B) (kcal/mol) | ΔG (A to B) (kcal/mol)
O=C(O)CCC(O)F: OC(O)=CCC(O)F | 23.6 | 23.5
CCc1nc(-c2ccccc2)c[nH]1: CC=C1NC=C(c2ccccc2)N1 | 27.2 | 26.5
CCc1nc(-c2ccccc2)c[nH]1: CCc1ncc(-c2ccccc2)[nH]1 | 1.1 | 1.0
CC(=O)[N+](=O)[O-]: C=C(O)[N+](=O)[O-] | 9.1 | 10.1
COC(=O)CC(N)(C#N)Cc1ccccc1: COC(O)=CC(N)(C#N)Cc1ccccc1 | 21.3 | 22.1
NC=COP(=O)(O)O: N=CCOP(=O)(O)O | -2.7 | -2.5
O=C1C(c2cccs2)CCC1C(F)(F)F: OC1=C(C(F)(F)F)CCC1c1cccs1 | 7.1 | 7.2
O=C1C(c2cccs2)CCC1C(F)(F)F: OC1=C(c2cccs2)CCC1C(F)(F)F | 2.8 | 2.9